# Computed conformers (gas phase, atoms numbered as in the SMILES, hydrogens last, from a machine-learned potential, ±0.1 kcal/mol)

## CCOC(=N)C[S@@](C)=O

{"conformer": "1", "shape": "C1-C2-O3-C4 180°; C2-O3-C4-N5 0°; O3-C4-C6-S7 118°; C4-C6-S7-C8 -52°", "relative_energy_kcal_per_mol": 0.00}
{"conformer": "2", "shape": "C1-C2-O3-C4 -179°; C2-O3-C4-N5 -1°; O3-C4-C6-S7 124°; C4-C6-S7-C8 -53°; hydrogen bond N5-H···O9 2.29 Å", "relative_energy_kcal_per_mol": 0.01}
{"conformer": "3", "shape": "C1-C2-O3-C4 83°; C2-O3-C4-N5 -1°; O3-C4-C6-S7 123°; C4-C6-S7-C8 -53°", "relative_energy_kcal_per_mol": 0.25}
{"conformer": "4", "shape": "C1-C2-O3-C4 178°; C2-O3-C4-N5 1°; O3-C4-C6-S7 -136°; C4-C6-S7-C8 -178°; hydrogen bond N5-H···O9 2.23 Å", "relative_energy_kcal_per_mol": 0.98}
{"conformer": "5", "shape": "C1-C2-O3-C4 -179°; C2-O3-C4-N5 -1°; O3-C4-C6-S7 65°; C4-C6-S7-C8 62°", "relative_energy_kcal_per_mol": 1.30}

## CCc1cc2ccc(OC(C)=O)cc2o1

{"conformer": "1", "shape": "C1-C2-C3-C4 0°; C7-C8-O9-C10 -120°; C8-O9-C10-C11 180°", "relative_energy_kcal_per_mol": 0.00}
{"conformer": "2", "shape": "C1-C2-C3-C4 0°; C7-C8-O9-C10 71°; C8-O9-C10-C11 -178°", "relative_energy_kcal_per_mol": 0.01}
{"conformer": "3", "shape": "C1-C2-C3-C4 115°; C7-C8-O9-C10 120°; C8-O9-C10-C11 -180°", "relative_energy_kcal_per_mol": 0.11}
{"conformer": "4", "shape": "C1-C2-C3-C4 -117°; C7-C8-O9-C10 -76°; C8-O9-C10-C11 179°", "relative_energy_kcal_per_mol": 0.13}
{"conformer": "5", "shape": "C1-C2-C3-C4 -118°; C7-C8-O9-C10 64°; C8-O9-C10-C11 178°", "relative_energy_kcal_per_mol": 0.18}

## ONc1c(C[C@@H]2CCc3n[nH]nc3O2)ccc2c1CCCC2

{"conformer": "1", "shape": "H23-O1-N2-C3 -116°; O1-N2-C3-C4 124°; C3-C4-C5-C6 -99°; C4-C5-C6-C7 -171°; hydrogen bond O1-H···N12 1.99 Å", "relative_energy_kcal_per_mol": 0.00}
{"conformer": "2", "shape": "H23-O1-N2-C3 68°; O1-N2-C3-C4 -118°; C3-C4-C5-C6 85°; C4-C5-C6-C7 57°", "relative_energy_kcal_per_mol": 1.56}
{"conformer": "3", "shape": "H23-O1-N2-C3 -112°; O1-N2-C3-C4 48°; C3-C4-C5-C6 67°; C4-C5-C6-C7 31°", "relative_energy_kcal_per_mol": 1.70}
{"conformer": "4", "shape": "H23-O1-N2-C3 -126°; O1-N2-C3-C4 72°; C3-C4-C5-C6 -93°; C4-C5-C6-C7 -73°", "relative_energy_kcal_per_mol": 2.35}
{"conformer": "5", "shape": "H23-O1-N2-C3 -110°; O1-N2-C3-C4 38°; C3-C4-C5-C6 74°; C4-C5-C6-C7 51°", "relative_energy_kcal_per_mol": 3.49}